Isomers of C12H18BrN3O, computed (isolated molecules, 298.15 K, from a machine-learned potential, ±0.7 kcal/mol)

isomer                                   relative enthalpy (kcal/mol)
C[C@@H](CBr)[C@H](O)c1c(N)nnc2c1CCCC2    0.0
Cc1c(Br)nnn1CO[C@@H]1CC[C@H]2CCC[C@H]21  21.6